**Vibrations (calculated, gas phase, harmonic)**

**O=C(O)c1cc2c(s1)CCC2, C8H8O2S**

Harmonic vibrations (cm^-1): 72, 91, 141, 163, 209, 259, 336, 351, 462, 472, 529, 575, 600, 625, 662, 730, 752, 768, 854, 881, 900, 916, 1000, 1015, 1060, 1063, 1156, 1170, 1195, 1225, 1241, 1246, 1310, 1331, 1346, 1376, 1449, 1482, 1493, 1497, 1513, 1581, 1786, 3038, 3041, 3063, 3096, 3100, 3122, 3229, 3783
Zero-point energy: 384.9 kJ/mol
Entropy at 298.15 K (vibrations below 60 cm^-1 counted as 60): 404.7 J/(mol K)
Rotational constants (GHz): 2.550, 0.608, 0.497

**COc1cccc(NC(=O)CS(C)(=O)=O)c1, C10H13NO4S**

Harmonic vibrations (cm^-1): 23, 36, 60, 73, 98, 112, 136, 196, 212, 236, 255, 267, 281, 294, 337, 366, 388, 449, 462, 464, 503, 536, 563, 599, 629, 692, 703, 707, 734, 777, 792, 822, 883, 888, 919, 970, 975, 984, 988, 995, 1012, 1081, 1108, 1130, 1179, 1181, 1183, 1204, 1230, 1258, 1285, 1313, 1333, 1358, 1360, 1378, 1436, 1460, 1462, 1469, 1498, 1507, 1516, 1530, 1602, 1649, 1667, 1748, 3027, 3061, 3075, 3097, 3160, 3161, 3168, 3175, 3181, 3199, 3216, 3275, 3534
Zero-point energy: 597.4 kJ/mol
Entropy at 298.15 K (vibrations below 60 cm^-1 counted as 60): 529.9 J/(mol K)
Rotational constants (GHz): 1.077, 0.229, 0.201

**C[C@@H]1C[C@H](S(C)(=O)=O)CC[C@@H]1C(C)(C)C, C12H24O2S**

Harmonic vibrations (cm^-1): 41, 47, 82, 143, 161, 197, 211, 223, 232, 237, 274, 281, 298, 304, 317, 330, 347, 350, 368, 384, 392, 419, 428, 452, 493, 508, 538, 561, 614, 735, 774, 792, 801, 866, 884, 893, 932, 944, 950, 959, 968, 975, 983, 998, 1020, 1045, 1048, 1090, 1118, 1122, 1125, 1156, 1174, 1194, 1209, 1233, 1254, 1264, 1281, 1306, 1321, 1338, 1349, 1358, 1363, 1372, 1382, 1383, 1400, 1401, 1405, 1409, 1417, 1437, 1461, 1466, 1487, 1489, 1490, 1500, 1503, 1507, 1513, 1517, 1523, 1524, 1534, 2978, 2997, 3021, 3025, 3032, 3034, 3037, 3038, 3042, 3063, 3066, 3094, 3099, 3103, 3105, 3108, 3113, 3115, 3122, 3126, 3134, 3146, 3165, 3179
Zero-point energy: 921.8 kJ/mol
Entropy at 298.15 K (vibrations below 60 cm^-1 counted as 60): 524.7 J/(mol K)
Rotational constants (GHz): 0.986, 0.330, 0.304